Calculated bonds broken and formed (isolated molecules, 298.15 K, bond dissociation enthalpies in kJ/mol, from a machine-learned potential, ±2 kJ/mol):

N#CCCC(Cl)C(=O)O + methane (C) -> COC(=O)C(Cl)CCC#N + hydrogen ([H][H]); broken O-H in N#CCCC(Cl)C(=O)O 462, C-H in methane (C) 438; formed O-C in COC(=O)C(Cl)CCC#N 374, H-H in hydrogen ([H][H]) 435; ΔH 900 - 809 = 91 kJ/mol